Torsional energies of O[C@@H](Cl)c1ccccc1 (calculated, isolated molecules, the rest relaxed at each angle, atoms numbered as in the SMILES, hydrogens last, ±0.1 kcal/mol)

| O1-C2-C4-C5 angle (degrees) | energy (kcal/mol) |
| --- | --- |
| -150 | 1.1 |
| -120 | 1.7 |
| -90 | 1.4 |
| -60 | 0.4 |
| -30 | 0.0 |
| 0 | 0.3 |
| 30 | 1.0 |
| 60 | 1.7 |
| 90 | 1.3 |
| 120 | 0.4 |
| 150 | 0.0 |
| 180 | 0.3 |